Effects of one substituent, computed (gas phase, 298.15 K, machine-learned potential, ±2 kJ/mol)

**Bond dissociation enthalpy**

substituent: molecule | product | bond dissociation enthalpy (kJ/mol)
- bromo: O=S(=O)(NCS)c1cccc(Br)c1 | O=S(=O)([N]CS)c1cccc(Br)c1 + [H] | 419.9
- amino: Nc1cccc(S(=O)(=O)NCS)c1 | Nc1cccc(S(=O)(=O)[N]CS)c1 + [H] | 420.3
- methylsulfonyl: CS(=O)(=O)c1cccc(S(=O)(=O)NCS)c1 | CS(=O)(=O)c1cccc(S(=O)(=O)[N]CS)c1 + [H] | 422.3
- cyano: N#Cc1cccc(S(=O)(=O)NCS)c1 | N#Cc1cccc(S(=O)(=O)[N]CS)c1 + [H] | 429.8
- hydroxy: O=S(=O)(NCS)c1cccc(O)c1 | O=S(=O)([N]CS)c1cccc(O)c1 + [H] | 429.9

- methoxy: COc1cc2ccc(N)cc2o1 | COc1cc2c[c]c(N)cc2o1 + [H] | 475.2
- isopropyl: CC(C)c1cc2ccc(N)cc2o1 | CC(C)c1cc2c[c]c(N)cc2o1 + [H] | 475.5
- mercapto: Nc1ccc2cc(S)oc2c1 | Nc1[c]cc2cc(S)oc2c1 + [H] | 476.0
- methoxycarbonyl: COC(=O)c1cc2ccc(N)cc2o1 | COC(=O)c1cc2c[c]c(N)cc2o1 + [H] | 476.2
- formyl: Nc1ccc2cc(C=O)oc2c1 | Nc1[c]cc2cc(C=O)oc2c1 + [H] | 476.4

**Proton affinity**

substituent: molecule | product | proton affinity (kJ/mol)
- bromo: CP(C)COC(=N)CBr | CP(C)COC(=[NH2+])CBr | 937.6
- H: CC(=N)OCP(C)C | CC(=[NH2+])OCP(C)C | 954.3
- vinyl: C=CCC(=N)OCP(C)C | C=CCC(=[NH2+])OCP(C)C | 963.8
- phenyl: CP(C)COC(=N)Cc1ccccc1 | CP(C)COC(=[NH2+])Cc1ccccc1 | 972.1
- cyclopropyl: CP(C)COC(=N)CC1CC1 | CP(C)COC(=[NH2+])CC1CC1 | 974.9